## Conformers, calculated (isolated molecules, atoms numbered as in the SMILES, hydrogens last, from a machine-learned potential, ±0.004 eV)

### C#C[C@@H]1C[C@@H](C(F)(F)OCC(N)=O)C[C@@H]1C

conformer	shape	ΔE (eV)
1	C4-C5-C6-F7 62°; C5-C6-O9-C10 -179°; C6-O9-C10-C11 -178°; O9-C10-C11-N12 1°; C10-C11-N12-H24 0°	0.000
2	C4-C5-C6-F7 -175°; C5-C6-O9-C10 178°; C6-O9-C10-C11 171°; O9-C10-C11-N12 -4°; C10-C11-N12-H24 178°	0.009
3	C4-C5-C6-F7 179°; C5-C6-O9-C10 177°; C6-O9-C10-C11 -116°; O9-C10-C11-N12 -1°; C10-C11-N12-H24 -3°	0.012
4	C4-C5-C6-F7 57°; C5-C6-O9-C10 179°; C6-O9-C10-C11 179°; O9-C10-C11-N12 0°; C10-C11-N12-H24 0°	0.032
5	C4-C5-C6-F7 -61°; C5-C6-O9-C10 178°; C6-O9-C10-C11 107°; O9-C10-C11-N12 -2°; C10-C11-N12-H24 -11°	0.033

### CS(=O)(=O)C=C=CN

conformer	shape	ΔE (eV)
1	C1-S2-C5-C6 107°; C6-C7-N8-H14 -22°	0.000
2	C1-S2-C5-C6 -2°; C6-C7-N8-H14 -18°	0.018
3	C1-S2-C5-C6 -7°; C6-C7-N8-H14 148°	0.039

### C=CC/C=C(\CCO)C1CC1

conformer	shape	ΔE (eV)
1	C1-C2-C3-C4 -3°; C2-C3-C4-C5 113°; C4-C5-C6-C7 -94°; C5-C6-C7-O8 68°; C6-C7-O8-H22 -56°	0.000
2	C1-C2-C3-C4 2°; C2-C3-C4-C5 -113°; C4-C5-C6-C7 92°; C5-C6-C7-O8 -71°; C6-C7-O8-H22 57°	0.004
3	C1-C2-C3-C4 118°; C2-C3-C4-C5 -120°; C4-C5-C6-C7 94°; C5-C6-C7-O8 -67°; C6-C7-O8-H22 56°	0.006
4	C1-C2-C3-C4 -10°; C2-C3-C4-C5 106°; C4-C5-C6-C7 97°; C5-C6-C7-O8 -62°; C6-C7-O8-H22 53°	0.022
5	C1-C2-C3-C4 -9°; C2-C3-C4-C5 111°; C4-C5-C6-C7 -82°; C5-C6-C7-O8 -178°; C6-C7-O8-H22 -179°	0.086

### CC(=O)Nc1ccccc1-c1ccccc1

conformer	shape	ΔE (eV)
1	C1-C2-N4-C5 -177°; C2-N4-C5-C6 -3°; C9-C10-C11-C12 90°	0.000
2	C1-C2-N4-C5 8°; C2-N4-C5-C6 -55°; C9-C10-C11-C12 128°	0.097
3	C1-C2-N4-C5 0°; C2-N4-C5-C6 119°; C9-C10-C11-C12 132°	0.112
4	C1-C2-N4-C5 179°; C2-N4-C5-C6 -119°; C9-C10-C11-C12 -124°	0.124
5	C1-C2-N4-C5 -176°; C2-N4-C5-C6 118°; C9-C10-C11-C12 123°	0.130

### C=C(C)/C=C/C(=C)[SiH3]

conformer	shape	ΔE (eV)
1	C1-C2-C4-C5 -180°; C4-C5-C6-C7 -180°	0.000
2	C1-C2-C4-C5 180°; C4-C5-C6-C7 -41°	0.125
3	C1-C2-C4-C5 35°; C4-C5-C6-C7 180°	0.134
4	C1-C2-C4-C5 36°; C4-C5-C6-C7 40°	0.256

### C=C(C)/C=C\C(=C)[SiH3]

conformer	shape	ΔE (eV)
1	C1-C2-C4-C5 -174°; C4-C5-C6-C7 70°	0.000
2	C1-C2-C4-C5 -44°; C4-C5-C6-C7 128°	0.025
3	C1-C2-C4-C5 51°; C4-C5-C6-C7 60°	0.063